Calculated geometry (isolated molecules, Å, at the energy minimum)

CS[C@@H]1C[C@H]2CC[C@@]2(NN)C1, C8H16N2S

Rotational constants (GHz): 1.549, 0.618, 0.557

27
CS[C@@H]1C[C@H]2CC[C@@]2(NN)C1
C -3.065 2.008 -0.647
S -2.045 1.972 0.836
C -1.065 0.499 0.498
C -0.120 0.206 1.671
C 0.895 -0.769 1.088
C 0.358 -2.196 0.819
C 0.386 -1.940 -0.707
C 0.909 -0.508 -0.469
N 2.158 -0.259 -1.159
N 2.936 0.810 -0.630
C -0.122 0.592 -0.701
H -2.462 2.173 -1.536
H -3.631 1.084 -0.748
H -3.761 2.836 -0.534
H -1.756 -0.339 0.367
H -0.646 -0.184 2.542
H 0.374 1.137 1.962
H 1.861 -0.740 1.591
H 1.020 -2.993 1.150
H -0.633 -2.378 1.233
H 1.092 -2.563 -1.255
H -0.578 -1.990 -1.211
H 2.738 -1.085 -1.109
H 2.635 1.665 -1.076
H 2.773 0.912 0.369
H -0.621 0.480 -1.664
H 0.368 1.569 -0.679

C#C[C@@H]1C=C1P(C)C, C7H9P

Rotational constants (GHz): 2.941, 1.123, 0.931

17
C#C[C@@H]1C=C1P(C)C
C -2.427 0.530 2.167
C -1.236 0.657 2.017
C 0.193 0.798 1.831
C 0.741 1.741 0.803
C 0.797 0.488 0.466
P 1.244 -0.887 -0.576
C -0.390 -1.724 -0.621
C 1.237 -0.040 -2.204
H -3.474 0.423 2.302
H 0.780 0.589 2.719
H 0.923 2.776 0.583
H -1.186 -1.051 -0.938
H -0.625 -2.106 0.371
H -0.329 -2.567 -1.308
H 1.361 -0.784 -2.990
H 0.311 0.510 -2.368
H 2.080 0.648 -2.255

OCC[C@@]12CCCC[C@@H]1CC2, C10H18O

Rotational constants (GHz): 1.762, 0.740, 0.639

29
OCC[C@@]12CCCC[C@@H]1CC2
O 0.802 2.646 -2.849
C 0.026 1.581 -2.308
C 0.525 1.327 -0.902
C -0.294 0.303 -0.132
C -0.129 -1.123 -0.678
C 1.083 -1.846 -0.100
C 0.942 -1.973 1.413
C 0.901 -0.593 2.060
C -0.121 0.327 1.416
C -1.639 0.074 1.545
C -1.791 0.629 0.110
H 0.507 2.810 -3.745
H 0.129 0.687 -2.928
H -1.033 1.853 -2.281
H 1.575 1.022 -0.949
H 0.496 2.280 -0.368
H -0.080 -1.097 -1.768
H -1.018 -1.711 -0.430
H 2.000 -1.298 -0.335
H 1.177 -2.831 -0.558
H 1.767 -2.551 1.830
H 0.024 -2.525 1.638
H 1.891 -0.140 1.958
H 0.703 -0.673 3.132
H 0.076 1.359 1.716
H -1.873 -0.989 1.591
H -2.166 0.585 2.347
H -2.521 0.160 -0.550
H -1.960 1.707 0.126

OCC[C@@]12CCCC[C@H]1CC2, C10H18O

Rotational constants (GHz): 1.465, 0.872, 0.705

29
OCC[C@@]12CCCC[C@H]1CC2
O -0.357 -0.302 -3.618
C -0.037 0.512 -2.495
C -0.023 -0.389 -1.278
C 0.494 0.317 -0.020
C -0.417 1.458 0.408
C -1.751 0.835 0.869
C -1.616 -0.310 1.895
C -0.586 -1.399 1.533
C 0.663 -0.632 1.179
C 2.050 -1.031 0.638
C 2.049 0.358 -0.071
H -0.399 0.256 -4.396
H 0.941 0.984 -2.630
H -0.781 1.305 -2.380
H 0.609 -1.246 -1.516
H -1.029 -0.781 -1.138
H 0.051 1.986 1.243
H -0.605 2.196 -0.374
H -2.382 1.612 1.304
H -2.290 0.468 -0.006
H -2.601 -0.752 2.056
H -1.310 0.123 2.852
H -0.446 -2.070 2.383
H -0.932 -2.005 0.694
H 0.877 0.022 2.034
H 2.832 -1.224 1.369
H 2.020 -1.850 -0.077
H 2.452 1.128 0.587
H 2.524 0.431 -1.048